**Proton affinities, computed (isolated molecules, 298.15 K, ±0.02 eV)**

C#CCNc1cccc(C(C)(C)C)c1:

ion formed	atom	proton affinity (eV)
C#CC[NH2+]c1cccc(C(C)(C)C)c1	N	9.539

C#CCNc1cccc(C(C)=O)c1:

ion formed	atom	proton affinity (eV)
C#CC[NH2+]c1cccc(C(C)=O)c1	N	9.340
C#CCNc1cccc(C(C)=[OH+])c1	O	9.118